Electron affinities of radicals, calculated (gas phase, 298.15 K, ±1.9 kJ/mol)

radical: anion; electron affinity (kJ/mol)
COC(=O)[C](C)CO: COC(=O)[C-](C)CO; 168.6
COC(=O)C(C)C[O]: COC(=O)C(C)C[O-]; 211.6